Electron affinities of radicals, calculated (gas phase, 298.15 K, ±0.6 kcal/mol)

radical: anion; electron affinity (kcal/mol)
- OB(O)C1=CC=C(c2ccco2)[N]1: OB(O)c1ccc(-c2ccco2)[n-]1; 59.6
- [O]B(O)c1ccc(-c2ccco2)[nH]1: [O-]B(O)c1ccc(-c2ccco2)[nH]1; 78.1
- [O]B(O)C(=O)CC(=O)c1ccccc1: O=C(CC(=O)c1ccccc1)B([O-])O; 82.2
- O=C([CH]C(=O)c1ccccc1)B(O)O: O=C([CH-]C(=O)c1ccccc1)B(O)O; 83.1